Calculated geometry of OB(O)c1cccc(/N=C\c2nncn2C(F)F)c1, C10H9BF2N4O2 (gas phase, Å, at the energy minimum)

Rotational constants (GHz): 0.501, 0.321, 0.277

28
C10H9BF2N4O2
H -3.27 -0.24 -0.87
C -1.68 0.01 -2.30
N 1.65 0.62 3.27
C -1.39 -0.92 -0.10
F -0.18 3.16 0.85
H -1.84 -1.31 3.15
C -0.32 -0.18 -2.56
F -1.95 1.94 1.21
B 2.04 -0.98 -1.92
H 2.58 -1.79 -0.21
C 1.26 1.51 2.39
H -0.58 1.49 -0.16
N -1.96 -1.29 1.14
C -0.66 1.90 0.85
H 3.42 -0.75 -3.25
C -0.04 -1.13 -0.37
O 2.49 -0.58 -3.14
H 1.78 2.41 2.14
N 0.07 1.15 1.83
H 0.10 0.12 -3.51
H -2.31 0.45 -3.06
C -1.43 -0.91 2.23
C 0.52 -0.76 -1.60
C -2.22 -0.37 -1.08
C -0.25 -0.04 2.44
H 0.56 -1.60 0.39
O 2.94 -1.53 -1.06
N 0.67 -0.35 3.31